Reaction enthalpies from bond strengths (computed, gas phase, 298.15 K, bond dissociation enthalpies in kJ/mol, from a machine-learned potential, ±2 kJ/mol)

CSc1cnc(OC(C)=O)cn1 + water, O → methanol, CO + CSc1cnc(OC=O)cn1; broken C-C in CSc1cnc(OC(C)=O)cn1 390.9, O-H in water, O 496.4; formed C-O in methanol, CO 384.1, C-H in CSc1cnc(OC=O)cn1 407.2; ΔH 887.3 - 791.3 = 96.0 kJ/mol